Calculated positions (Å), relaxed molecules. Atoms in the order of the SMILES, hydrogens last

C=C/C=C\C=C\S:

Positions:
C1 1.757 2.374 -0.986
C2 0.917 1.430 -0.538
C3 1.294 0.037 -0.396
C4 0.494 -0.963 0.034
C5 -0.892 -0.836 0.431
C6 -1.614 -1.893 0.836
S7 -3.285 -1.901 1.341
H8 1.447 3.403 -1.081
H9 2.772 2.129 -1.267
H10 -0.092 1.717 -0.268
H11 2.315 -0.207 -0.663
H12 0.914 -1.960 0.091
H13 -1.359 0.140 0.396
H14 -1.169 -2.880 0.876
H15 -3.498 -0.588 1.197

C3=C4 Z: C2 and C5 on the same side
C5=C6 E: C4 and S7 on opposite sides

CO/C(C)=N/CBr:

Positions:
C1 1.132 -1.902 -0.932
O2 1.349 -0.859 0.023
C3 0.324 -0.021 0.214
C4 0.648 1.033 1.226
N5 -0.762 -0.179 -0.437
C6 -1.823 0.731 -0.176
Br7 -1.629 2.404 -1.209
H8 2.058 -2.465 -0.955
H9 0.907 -1.478 -1.907
H10 0.301 -2.531 -0.622
H11 0.037 0.896 2.118
H12 0.434 2.019 0.819
H13 1.695 0.968 1.504
H14 -2.762 0.323 -0.526
H15 -1.908 1.061 0.858

C3=N5 E: O2 and C6 on opposite sides